Calculated tautomers (gas phase, 298.15 K, ±2 kJ/mol):

| tautomer A | tautomer B | ΔH (A to B) (kJ/mol) | ΔG (A to B) (kJ/mol) |
| --- | --- | --- | --- |
| N#CCC(=O)C(=O)C[NH+]([O-])O | N#CCC(O)C(=O)C[N+](=O)[O-] | -79 | -77 |
| N#CCC(O)=C(O)C[N+](=O)[O-] | N#CCC(O)C(=O)C[N+](=O)[O-] | -18 | -17 |
| N#CCC(=O)C(O)C[N+](=O)[O-] | N#CCC(O)C(=O)C[N+](=O)[O-] | 14 | 14 |
| N#CC=C(O)C(=O)C[NH+]([O-])O | N#CCC(O)C(=O)C[N+](=O)[O-] | -88 | -89 |
| N#CCC=C(O)C(O)OC(F)(F)F | N#CCCC(=O)C(O)OC(F)(F)F | -43 | -44 |
| N#CCCC(O)C(=O)OC(F)(F)F | N#CCCC(=O)C(O)OC(F)(F)F | 32 | 30 |
| N#CCCC(O)=C(O)OC(F)(F)F | N#CCCC(=O)C(O)OC(F)(F)F | -47 | -50 |